**Conformers, computed (isolated molecules, atoms numbered as in the SMILES, hydrogens last, ±0.1 kcal/mol)**

**CO[C@H]1SC[C@]23NCS[C@H]2[C@@H](NO)[C@]3(C(N)=O)S1**

conformer	shape	ΔE (kcal/mol)
1	C1-O2-C3-S4 68°; C10-C11-N12-O13 -170°; C11-N12-O13-H31 -89°; C11-C14-C15-N16 174°; C14-C15-N16-H32 19°; hydrogen bond O13-H···O17 1.86 Å; hydrogen bond N16-H···O2 1.93 Å	0.00
2	C1-O2-C3-S4 161°; C10-C11-N12-O13 -168°; C11-N12-O13-H31 -86°; C11-C14-C15-N16 165°; C14-C15-N16-H32 14°; hydrogen bond O13-H···O17 1.86 Å; hydrogen bond N16-H···O2 2.04 Å	0.52
3	C1-O2-C3-S4 66°; C10-C11-N12-O13 173°; C11-N12-O13-H31 124°; C11-C14-C15-N16 -130°; C14-C15-N16-H32 -177°; hydrogen bond N7-H···O17 1.90 Å; hydrogen bond N12-H···O17 2.16 Å; hydrogen bond N16-H···O2 2.06 Å	3.37

**CO[C@H]1SC[C@]23NCS[C@H]2[C@@H](NO)[C@@]3(C(N)=O)S1**

conformer	shape	ΔE (kcal/mol)
1	C1-O2-C3-S4 164°; C10-C11-N12-O13 167°; C11-N12-O13-H31 121°; C11-C14-C15-N16 108°; C14-C15-N16-H32 19°; hydrogen bond N7-H···O2 2.00 Å; hydrogen bond N12-H···N7 2.26 Å	0.00
2	C1-O2-C3-S4 64°; C10-C11-N12-O13 -84°; C11-N12-O13-H31 94°; C11-C14-C15-N16 108°; C14-C15-N16-H32 21°	0.27
3	C1-O2-C3-S4 163°; C10-C11-N12-O13 -76°; C11-N12-O13-H31 68°; C11-C14-C15-N16 107°; C14-C15-N16-H32 180°; hydrogen bond N7-H···O2 2.00 Å; hydrogen bond N12-H···N7 2.27 Å	0.27
4	C1-O2-C3-S4 -63°; C10-C11-N12-O13 -83°; C11-N12-O13-H31 93°; C11-C14-C15-N16 108°; C14-C15-N16-H32 14°	1.05